A relaxed molecule: calculated positions (Å); atoms in no particular order

Positions:
H1 3.564 1.615 -2.396
C2 -0.110 1.330 0.260
H3 1.370 2.876 0.309
H4 2.207 -0.442 -2.252
H5 -2.524 0.206 0.418
C6 1.950 1.291 -1.015
H7 0.077 -1.484 -1.599
H8 -0.760 1.836 0.962
C9 -1.612 -1.482 1.328
H10 4.051 1.601 -0.706
H11 0.238 -1.273 1.544
C12 1.095 1.917 -0.109
H13 3.208 3.000 -1.361
C14 3.264 1.914 -1.393
F15 -3.779 -1.190 2.179
F16 -3.473 -2.808 0.787
C17 -2.903 -2.133 1.798
C18 0.359 -0.529 -1.174
N19 -0.553 -1.775 1.952
C20 -0.496 0.101 -0.271
H21 -2.212 -1.120 -0.675
F22 -2.738 -2.968 2.805
C23 1.562 0.060 -1.541
C24 -1.782 -0.547 0.149

SMILES: Cc1ccc(CC(=N)C(F)(F)F)cc1